**Calculated geometry and vibrations of C1CC[C@@H]2CCCN[C@@H]2[C@H](C[C@H]2CC[C@@H]3CCC[C@H]3C2)CC1, C21H37N (isolated molecules, Å, at the energy minimum)**

Vibrational wavenumbers, cm⁻¹: 20, 36, 59, 69, 82, 101, 126, 138, 168, 179, 198, 212, 246, 247, 272, 288, 314, 329, 334, 352, 363, 384, 412, 429, 439, 462, 476, 491, 500, 501, 515, 570, 606, 631, 668, 728, 746, 771, 785, 790, 800, 833, 845, 858, 870, 879, 886, 902, 914, 921, 925, 925, 958, 970, 976, 981, 996, 1022, 1032, 1037, 1038, 1054, 1067, 1071, 1084, 1089, 1093, 1101, 1119, 1128, 1133, 1139, 1143, 1153, 1159, 1171, 1174, 1180, 1199, 1205, 1217, 1226, 1231, 1249, 1260, 1262, 1269, 1279, 1289, 1294, 1299, 1300, 1305, 1310, 1324, 1327, 1327, 1333, 1339, 1342, 1348, 1358, 1364, 1369, 1378, 1380, 1384, 1386, 1388, 1393, 1396, 1398, 1405, 1406, 1407, 1412, 1422, 1434, 1480, 1484, 1488, 1489, 1491, 1491, 1493, 1498, 1499, 1500, 1505, 1506, 1511, 1518, 1520, 1528, 2967, 2977, 2979, 2983, 2985, 2993, 3000, 3008, 3011, 3013, 3016, 3019, 3023, 3026, 3029, 3031, 3033, 3037, 3038, 3044, 3054, 3058, 3060, 3060, 3063, 3063, 3065, 3066, 3070, 3075, 3078, 3085, 3093, 3093, 3102, 3112, 3534
Zero-point energy: 348.6 kcal/mol
Entropy at 298.15 K (vibrations below 60 cm^-1 counted as 60): 609.8 J/(mol K)
Rotational constants (GHz): 0.480, 0.141, 0.127

59
C1CC[C@@H]2CCCN[C@@H]2[C@H](C[C@H]2CC[C@@H]3CCC[C@H]3C2)CC1 C21H37N
H 1.9308 -1.0076 5.0634
H -2.8818 0.1294 1.5961
H -0.9049 -3.0709 0.0192
C -1.2717 -1.0605 2.0195
C -3.2211 -1.5652 0.5080
H -0.0947 2.2333 -0.1825
H 1.9324 0.8741 3.6578
H 2.6316 -1.4763 3.5318
H 1.2264 -3.2018 4.5389
H 1.4780 5.3062 -3.5286
H 1.7010 2.8930 -1.7624
C 0.6908 0.4381 -1.1173
C -0.0310 1.7886 -1.1784
H 1.1199 -2.6298 1.8319
H -1.6951 -2.8901 2.9418
C 0.6794 2.7284 -2.1336
H 1.1547 3.1849 -5.4138
C 1.3635 3.2823 -4.3491
C 0.7490 -2.4030 3.9685
C 0.3825 -2.9429 2.5742
C -1.0282 -2.5700 2.1310
C 1.2040 0.1065 3.3896
H 1.8139 -0.6492 1.4773
N -2.6853 -0.8595 1.6674
H 1.4325 1.0432 1.4778
C 1.5754 0.8228 -3.4879
C 0.8017 2.1256 -3.5278
H 2.5970 1.0254 -3.1492
H 1.6506 0.3737 -4.4807
C -1.4954 -3.3384 0.8967
H 0.1711 4.7981 -1.6028
H -1.3421 -4.4069 1.0661
C 1.6887 -1.2006 4.0153
H -3.3168 -3.5672 -0.2596
H 0.4286 -4.0339 2.5962
C 1.0924 0.0785 1.8597
C 0.0450 4.0850 -2.4169
H -1.0608 1.6323 -1.5244
H 2.4492 3.3109 -4.2328
C -0.2845 -0.1788 1.2074
H -0.2184 1.9110 -3.8754
C -0.0529 -0.5844 -0.2530
H -0.7958 0.7918 1.2007
H -0.0943 -0.4076 -2.9291
H 1.6862 0.6132 -0.6945
H 0.2638 0.4220 3.8486
H -4.2943 -1.3716 0.4806
H 0.5159 -1.5192 -0.2695
C 0.8884 -0.1430 -2.5222
H -3.5564 -3.4375 1.4825
C 0.7204 4.5502 -3.7291
H -1.0030 -0.7908 -0.7454
H 1.4551 -1.0741 -2.4468
H -0.1720 -2.1630 4.5087
C -2.9718 -3.0576 0.6413
H -0.0042 5.0014 -4.4047
H -1.1985 -0.6775 3.0395
H -2.8157 -1.2202 -0.4511
H -1.0287 3.9491 -2.5690